Enthalpies of isomers, computed (isolated molecules, 298.15 K, machine-learned potential, ±1 kJ/mol)

C9H14F3NO2:

isomer,ΔH relative to the lowest isomer listed (kJ/mol)
CO/C(CC1CCC1)=N/COC(F)(F)F,0
CO/C(CC1CCC1)=N\COC(F)(F)F,12

C9H20BrNOSSi:

isomer,ΔH relative to the lowest isomer listed (kJ/mol)
C[Si](C)(CBr)ON[C@@H]1CCC[C@H](S)C1,0
C[Si](C)(CBr)ON[C@@H]1CCC[C@@H](S)C1,2

C10H15BN2O2:

isomer,ΔH relative to the lowest isomer listed (kJ/mol)
CN(/C=C/c1ccc(N)cc1)CB(O)O,0
CN(/C=C\c1ccc(N)cc1)CB(O)O,13